# Computed conformers (isolated molecules, atoms numbered as in the SMILES, hydrogens last, from a machine-learned potential, ±0.1 kcal/mol)

## Nc1ccc([C@H]2NC(=O)[C@@H]2c2ccccc2)cc1

conformer: shape, relative energy (kcal/mol)
1: H19-N1-C2-C3 27°; C4-C5-C6-N7 -28°; C8-C10-C11-C12 -13°, 0.00
2: H19-N1-C2-C3 157°; C4-C5-C6-N7 -30°; C8-C10-C11-C12 -27°, 0.03
3: H19-N1-C2-C3 -26°; C4-C5-C6-N7 149°; C8-C10-C11-C12 -161°, 0.03
4: H19-N1-C2-C3 26°; C4-C5-C6-N7 -38°; C8-C10-C11-C12 -45°, 0.14

## CC(=O)OC[C@H](C)OC(=O)Cc1ccccc1

1: C1-C2-O4-C5 -174°; C2-O4-C5-C6 95°; O4-C5-C6-C7 57°; C5-C6-O8-C9 -78°; C6-O8-C9-O10 -7°, 0.00
2: C1-C2-O4-C5 -172°; C2-O4-C5-C6 79°; O4-C5-C6-C7 176°; C5-C6-O8-C9 -94°; C6-O8-C9-O10 -4°, 0.39
3: C1-C2-O4-C5 -177°; C2-O4-C5-C6 96°; O4-C5-C6-C7 57°; C5-C6-O8-C9 -75°; C6-O8-C9-O10 -7°, 0.47
4: C1-C2-O4-C5 -179°; C2-O4-C5-C6 106°; O4-C5-C6-C7 55°; C5-C6-O8-C9 -151°; C6-O8-C9-O10 -4°, 1.09
5: C1-C2-O4-C5 -179°; C2-O4-C5-C6 -101°; O4-C5-C6-C7 60°; C5-C6-O8-C9 -75°; C6-O8-C9-O10 -6°, 1.26

## O=C(O)CCC(=O)O/N=C/S

1: O1-C2-O3-H12 -1°; O1-C2-C4-C5 9°; C2-C4-C5-C6 68°; C4-C5-C6-O7 18°; C5-C6-O8-N9 -175°, 0.00
2: O1-C2-O3-H12 0°; O1-C2-C4-C5 2°; C2-C4-C5-C6 -179°; C4-C5-C6-O7 1°; C5-C6-O8-N9 -179°, 0.67
3: O1-C2-O3-H12 1°; O1-C2-C4-C5 -15°; C2-C4-C5-C6 -69°; C4-C5-C6-O7 -6°; C5-C6-O8-N9 2°, 1.28
4: O1-C2-O3-H12 1°; O1-C2-C4-C5 -10°; C2-C4-C5-C6 -67°; C4-C5-C6-O7 -21°; C5-C6-O8-N9 175°, 1.42

## O=C(O)CCC(=O)O/N=C\S

1: O1-C2-O3-H12 1°; O1-C2-C4-C5 -13°; C2-C4-C5-C6 -69°; C4-C5-C6-O7 -6°; C5-C6-O8-N9 2°, 0.00
2: O1-C2-O3-H12 1°; O1-C2-C4-C5 -13°; C2-C4-C5-C6 -68°; C4-C5-C6-O7 -14°; C5-C6-O8-N9 177°, 0.86
3: O1-C2-O3-H12 0°; O1-C2-C4-C5 0°; C2-C4-C5-C6 -180°; C4-C5-C6-O7 0°; C5-C6-O8-N9 -180°, 1.34
4: O1-C2-O3-H12 2°; O1-C2-C4-C5 -157°; C2-C4-C5-C6 62°; C4-C5-C6-O7 2°; C5-C6-O8-N9 -1°, 1.44
5: O1-C2-O3-H12 0°; O1-C2-C4-C5 0°; C2-C4-C5-C6 -180°; C4-C5-C6-O7 1°; C5-C6-O8-N9 -180°, 1.46

## O=C(CC1CC1)SCCO

1: O1-C2-C3-C4 -69°; C2-C3-C4-C5 -82°; O1-C2-S7-C8 -1°; C2-S7-C8-C9 86°; S7-C8-C9-O10 -57°; hydrogen bond O10-H···O1 2.05 Å, 0.00
2: O1-C2-C3-C4 69°; C2-C3-C4-C5 154°; O1-C2-S7-C8 0°; C2-S7-C8-C9 82°; S7-C8-C9-O10 62°, 0.30
3: O1-C2-C3-C4 -57°; C2-C3-C4-C5 -154°; O1-C2-S7-C8 -1°; C2-S7-C8-C9 -82°; S7-C8-C9-O10 -62°, 0.34
4: O1-C2-C3-C4 65°; C2-C3-C4-C5 155°; O1-C2-S7-C8 0°; C2-S7-C8-C9 81°; S7-C8-C9-O10 -179°, 0.92
5: O1-C2-C3-C4 -67°; C2-C3-C4-C5 -82°; O1-C2-S7-C8 2°; C2-S7-C8-C9 82°; S7-C8-C9-O10 177°, 1.56

## OCc1nccc(S)n1

1: H10-O1-C2-C3 -1°; O1-C2-C3-N4 0°; C6-C7-S8-H15 -179°; hydrogen bond O1-H···N4 2.02 Å, 0.00
2: H10-O1-C2-C3 -1°; O1-C2-C3-N4 -180°; C6-C7-S8-H15 180°; hydrogen bond O1-H···N9 2.02 Å, 0.54
3: H10-O1-C2-C3 0°; O1-C2-C3-N4 0°; C6-C7-S8-H15 0°; hydrogen bond O1-H···N4 2.02 Å, 1.00
4: H10-O1-C2-C3 3°; O1-C2-C3-N4 178°; C6-C7-S8-H15 -1°; hydrogen bond O1-H···N9 2.03 Å, 1.28
5: H10-O1-C2-C3 179°; O1-C2-C3-N4 -96°; C6-C7-S8-H15 178°, 5.31